Relaxed molecules: calculated positions (bohr); atoms in no particular order

atom x y z
H1 0.522 0.476 -3.153
H2 1.099 -2.327 1.953
H3 -2.832 1.556 0.018
H4 -0.408 2.148 2.379
C5 -0.970 1.109 0.718
C6 -0.068 -1.569 0.463
H7 -1.329 -2.917 -0.404
C8 1.038 0.461 -1.181
H9 2.946 1.062 -0.793

SMILES: C1CC1


atom x y z
O1 -3.295 0.982 -1.781
N2 -0.349 -5.375 -1.739
H3 -6.059 2.575 -3.871
C4 -0.279 -3.469 -0.673
C5 -5.732 2.050 -1.916
H6 0.388 -1.487 2.632
H7 -2.575 1.915 1.935
C8 -0.129 -1.053 0.683
H9 5.955 0.589 -1.101
H10 -7.170 0.689 -1.323
C11 4.570 -0.517 -0.036
H12 4.618 -2.433 -0.796
C13 1.957 0.601 -0.450
H14 5.584 1.070 3.342
H15 1.603 0.880 -2.457
H16 -5.875 3.734 -0.722
N17 5.125 -0.660 2.668
H18 -4.134 -1.017 1.457
H19 1.853 2.456 0.455
C20 -2.685 0.253 0.698
H21 6.628 -1.791 2.993

SMILES: COC[C@@H](C#N)CCN


atom x y z
H1 -0.288 2.544 4.710
C2 0.386 0.855 -1.483
O3 1.521 -4.606 -1.467
O4 -2.477 -3.897 -2.110
N5 0.337 -0.890 -3.158
N6 -0.261 -3.322 -2.117
C7 0.052 2.669 2.703
H8 0.833 2.716 -2.218
H9 0.501 4.508 1.932
C10 -0.077 0.630 1.217
H11 -0.526 -1.208 1.987

SMILES: C=C/C=N\[N+](=O)[O-]


atom x y z
C1 -0.206 -0.536 -0.042
O2 -2.658 -0.974 0.717
H3 -3.526 0.625 0.673
H4 2.201 1.872 -2.169
H5 -0.814 1.374 -3.530
C6 1.590 -2.105 0.775
C7 0.195 1.647 -1.757
O8 -0.875 3.890 -0.701
H9 -0.649 -4.081 2.708
H10 3.538 -1.918 0.212
H11 0.074 4.303 0.789
O12 1.132 -4.098 2.327

SMILES: O/C=C(\O)CO


atom x y z
O1 -0.382 -9.099 2.749
H2 1.789 2.242 0.395
H3 6.075 10.084 1.512
H4 -0.285 -0.491 3.233
C5 3.153 8.630 -0.761
C6 -0.257 -4.529 3.253
C7 4.838 10.680 -0.018
H8 -1.958 7.172 -4.796
H9 3.758 12.308 0.626
C10 0.316 2.547 -0.989
C11 -0.486 -2.175 2.094
C12 -3.363 3.360 -4.631
C13 -1.777 5.331 -3.936
H14 -4.397 -0.512 -4.038
H15 0.301 -11.357 5.715
C16 1.747 6.938 -1.376
H17 -1.267 -8.501 6.523
C18 0.083 4.931 -2.101
C19 -1.277 0.562 -1.674
H20 6.010 11.272 -1.599
C21 0.201 -9.343 5.347
C22 -1.329 -4.169 -1.875
H23 -1.315 -8.234 -1.841
H24 2.017 -8.472 5.788
C25 -0.566 -6.712 1.821
H26 -1.704 -4.050 -3.881
C27 -1.102 -6.518 -0.755
H28 -4.808 3.674 -6.040
C29 -1.024 -1.946 -0.470
H30 0.139 -4.623 5.249
C31 -3.122 0.997 -3.515

SMILES: CC#Cc1cccc(-c2ccc(OC)cc2)c1


atom x y z
O1 2.677 -6.627 7.546
H2 -3.553 -3.610 5.225
H3 0.041 6.231 1.943
C4 -2.682 4.796 -2.526
C5 2.568 -1.131 2.109
C6 0.201 1.866 -0.692
H7 -3.763 -0.234 1.930
H8 1.530 -3.089 -6.792
H9 1.751 3.902 3.643
C10 2.703 -3.001 3.940
H11 2.745 -0.108 -3.097
C12 1.777 5.124 1.983
C13 -0.359 -2.271 -6.759
H14 -1.687 -3.719 -7.372
O15 2.082 3.708 -0.276
H16 4.281 -0.416 1.257
O17 -2.229 2.943 -0.643
H18 -2.921 -0.512 -4.129
H19 -1.029 -2.865 -2.793
C20 -1.866 -2.895 4.330
H21 -4.422 5.743 -1.989
H22 0.988 2.231 -4.628
C23 -1.013 -1.297 -4.132
N24 0.589 -5.835 6.952
C25 0.240 -0.129 1.376
H26 4.480 -3.795 4.538
H27 3.394 6.382 2.087
H28 -2.932 3.938 -4.385
H29 -0.402 -0.744 -8.143
C30 -1.968 -1.019 2.494
H31 -1.147 6.166 -2.615
C32 0.470 -3.853 5.017
C33 0.855 0.702 -3.251
O34 -1.402 -6.578 7.854

SMILES: CCCC(OC)(OC)c1ccc([N+](=O)[O-])cc1


atom x y z
O1 -1.124 -4.169 -2.565
C2 1.758 3.736 -1.934
C3 -0.068 -1.640 3.632
H4 4.119 5.131 1.073
H5 1.155 -1.326 5.251
H6 -3.607 -2.607 0.040
C7 2.769 3.714 0.486
F8 -2.514 -1.462 4.393
C9 -2.429 -2.057 -1.558
N10 2.160 1.980 2.213
F11 0.259 -4.074 2.817
H12 -3.665 -1.391 -3.059
C13 -0.642 0.041 -0.830
H14 2.313 5.179 -3.267
C15 0.496 0.207 1.549
H16 -0.786 1.820 -4.460
H17 -0.230 -4.951 -1.192
C18 0.037 1.871 -2.589

SMILES: OCc1cccnc1C(F)F


atom x y z
C1 3.574 3.940 -1.283
N2 -2.947 -5.323 4.996
N3 4.358 9.950 -3.941
H4 1.173 -2.869 3.623
H5 5.086 4.659 -0.114
C6 -0.237 2.074 -4.366
C7 3.569 7.933 -3.623
C8 -0.359 -1.986 -2.074
H9 3.477 0.349 0.545
H10 -0.867 -2.998 -3.780
H11 -2.651 -1.443 6.118
H12 -0.051 5.640 -6.289
H13 -1.719 1.347 -5.570
C14 2.596 5.441 -3.218
H15 -0.248 -0.057 2.573
H16 -1.563 -5.824 6.218
H17 -4.610 -5.750 5.830
O18 -1.705 -5.590 0.013
C19 0.690 4.486 -4.776
H20 -4.519 -2.076 3.440
C21 0.682 0.553 -2.399
H22 -2.236 -6.084 1.715
C23 2.636 1.524 -0.898
C24 -0.519 -2.089 2.718
C25 -2.789 -2.610 4.421
C26 -0.818 -3.191 0.116

SMILES: N#Cc1ccc(/C=C(/O)CCN)cc1